**Isomers, computed (gas phase, 298.15 K)**

C14H25NO3S (±1.2 kJ/mol)

isomer: ΔH relative to the lowest isomer listed (kJ/mol)
CC(=O)[C@@]1(/C(C)=N/OC(C)C)CCSCC[C@H](O)C1: 0
CC(=O)[C@@]1(/C(C)=N/OC(C)C)CCSCC[C@@H](O)C1: 6
CC(=O)[C@@]1(/C(C)=N\OC(C)C)CCSCC[C@H](O)C1: 8
CC(=O)[C@@]1(/C(C)=N\OC(C)C)CCSCC[C@@H](O)C1: 22

C16H18N2O3 (±4 kJ/mol)

CC(=O)Nc1ccc2cc(OC(C)=O)ccc2c1N(C)C: 0
NCc1ccc2ccnc(OC(=O)[C@@H]3CCCOC3)c2c1: 37
CCc1cccc(C(=O)Nc2c[nH]c(OC)c2)c1C(C)=O: 79
CCOC[C@@H](C)c1cccnc1C(=O)Oc1cccnc1: 126

C11H9NO2 (±1 kJ/mol)

C=C/C=C(/C(=O)C=O)c1ccncc1: 0
C=C/C=C(\C(=O)C=O)c1ccncc1: 8

C9H11N5O (±3 kJ/mol)

CNc1nc2cnncc2c(N)c1OC: 0
CC(=O)c1c(C)cc(NN)c2[nH]nnc12: 52
CNc1nccnc1N(C)c1ccno1: 82
CN(C)c1ncc(NO)c2ncncc12: 87
C#C[C@@H](N)c1nc(C)cc(C(=O)NN)n1: 98
NNc1ccc(OCn2cnnc2)cc1: 105
CC(C)(CO)c1nnc2cnncc2n1: 119
N#C[C@@H]1CC[C@H](COc2ccnnn2)N1: 145